Conformers (calculated, gas phase, atoms numbered as in the SMILES, hydrogens last, machine-learned potential, ±0.4 kJ/mol)

O=C[C@H]1S[C@H]2C[C@H](CCO)CNCC[C@]2(CSC2CCCC2)S1

{"conformer": "1", "shape": "O1-C2-C3-S4 114°; C6-C7-C8-C9 161°; C7-C8-C9-O10 69°; C8-C9-O10-H34 175°; C14-C15-C16-S17 -65°", "delta_e_kj_per_mol": 0.00}
{"conformer": "2", "shape": "O1-C2-C3-S4 116°; C6-C7-C8-C9 174°; C7-C8-C9-O10 -177°; C8-C9-O10-H34 59°; C14-C15-C16-S17 -64°", "delta_e_kj_per_mol": 0.42}
{"conformer": "3", "shape": "O1-C2-C3-S4 119°; C6-C7-C8-C9 63°; C7-C8-C9-O10 53°; C8-C9-O10-H34 173°; C14-C15-C16-S17 -52°", "delta_e_kj_per_mol": 5.52}
{"conformer": "4", "shape": "O1-C2-C3-S4 -131°; C6-C7-C8-C9 60°; C7-C8-C9-O10 56°; C8-C9-O10-H34 178°; C14-C15-C16-S17 -59°", "delta_e_kj_per_mol": 13.76}
{"conformer": "5", "shape": "O1-C2-C3-S4 -8°; C6-C7-C8-C9 -53°; C7-C8-C9-O10 -69°; C8-C9-O10-H34 48°; C14-C15-C16-S17 49°; hydrogen bond O10-H···N12 1.87 Å", "delta_e_kj_per_mol": 15.69}

O=C[C@H]1S[C@@H]2C[C@H](CCO)CNCC[C@@]2(CSC2CCCC2)S1

{"conformer": "1", "shape": "O1-C2-C3-S4 123°; C6-C7-C8-C9 -84°; C7-C8-C9-O10 57°; C8-C9-O10-H34 -70°; C14-C15-C16-S17 57°; hydrogen bond O10-H···N12 2.03 Å", "delta_e_kj_per_mol": 0.00}
{"conformer": "2", "shape": "O1-C2-C3-S4 124°; C6-C7-C8-C9 166°; C7-C8-C9-O10 -60°; C8-C9-O10-H34 -177°; C14-C15-C16-S17 62°", "delta_e_kj_per_mol": 5.31}
{"conformer": "3", "shape": "O1-C2-C3-S4 124°; C6-C7-C8-C9 179°; C7-C8-C9-O10 -60°; C8-C9-O10-H34 73°; C14-C15-C16-S17 55°", "delta_e_kj_per_mol": 6.46}
{"conformer": "4", "shape": "O1-C2-C3-S4 -6°; C6-C7-C8-C9 165°; C7-C8-C9-O10 -67°; C8-C9-O10-H34 65°; C14-C15-C16-S17 59°", "delta_e_kj_per_mol": 12.73}
{"conformer": "5", "shape": "O1-C2-C3-S4 -96°; C6-C7-C8-C9 -45°; C7-C8-C9-O10 -60°; C8-C9-O10-H34 58°; C14-C15-C16-S17 -172°; hydrogen bond O10-H···N12 1.96 Å", "delta_e_kj_per_mol": 19.15}

COc1nc(C)cc([Si](C)(C)CC(C)=O)n1

{"conformer": "1", "shape": "C1-O2-C3-N4 -1°; C7-C8-Si9-C10 9°; C8-Si9-C12-C13 52°; Si9-C12-C13-C14 -102°", "delta_e_kj_per_mol": 0.00}
{"conformer": "2", "shape": "C1-O2-C3-N4 -180°; C7-C8-Si9-C10 2°; C8-Si9-C12-C13 53°; Si9-C12-C13-C14 -102°", "delta_e_kj_per_mol": 1.18}
{"conformer": "3", "shape": "C1-O2-C3-N4 179°; C7-C8-Si9-C10 -9°; C8-Si9-C12-C13 51°; Si9-C12-C13-C14 -101°", "delta_e_kj_per_mol": 2.72}
{"conformer": "4", "shape": "C1-O2-C3-N4 0°; C7-C8-Si9-C10 -9°; C8-Si9-C12-C13 -168°; Si9-C12-C13-C14 101°", "delta_e_kj_per_mol": 3.31}
{"conformer": "5", "shape": "C1-O2-C3-N4 -1°; C7-C8-Si9-C10 114°; C8-Si9-C12-C13 70°; Si9-C12-C13-C14 91°", "delta_e_kj_per_mol": 4.34}

CC[C@H]1C[C@H](P(C)C)[C@](C=O)([C@](N)(OC(F)(F)F)[C@H](N)O)S1

{"conformer": "1", "shape": "C1-C2-C3-C4 69°; C4-C5-P6-C7 155°; C5-C9-C10-O11 4°; C5-C9-C12-N13 177°; C9-C12-N13-H39 157°; hydrogen bond N13-H···N20 2.17 Å", "delta_e_kj_per_mol": 0.00}
{"conformer": "2", "shape": "C1-C2-C3-C4 179°; C4-C5-P6-C7 59°; C5-C9-C10-O11 19°; C5-C9-C12-N13 -177°; C9-C12-N13-H39 0°; hydrogen bond N13-H···N20 2.02 Å", "delta_e_kj_per_mol": 3.79}
{"conformer": "3", "shape": "C1-C2-C3-C4 65°; C4-C5-P6-C7 -29°; C5-C9-C10-O11 -12°; C5-C9-C12-N13 -61°; C9-C12-N13-H39 -36°", "delta_e_kj_per_mol": 11.54}
{"conformer": "4", "shape": "C1-C2-C3-C4 179°; C4-C5-P6-C7 161°; C5-C9-C10-O11 -10°; C5-C9-C12-N13 54°; C9-C12-N13-H39 179°; hydrogen bond O21-H···N13 2.10 Å", "delta_e_kj_per_mol": 24.37}
{"conformer": "5", "shape": "C1-C2-C3-C4 178°; C4-C5-P6-C7 49°; C5-C9-C10-O11 -61°; C5-C9-C12-N13 -48°; C9-C12-N13-H39 -53°", "delta_e_kj_per_mol": 24.91}